# Conformers, calculated (isolated molecules, atoms numbered as in the SMILES, hydrogens last, from a machine-learned potential, ±0.4 kJ/mol)

## CC[C@H](Cl)c1ccc(OC)cc1

conformer,shape,relative energy (kJ/mol)
1,C1-C2-C3-Cl4 -175°; C2-C3-C5-C6 -118°; C7-C8-O9-C10 -1°,0.0
2,C1-C2-C3-Cl4 -63°; C2-C3-C5-C6 -122°; C7-C8-O9-C10 -1°,1.1
3,C1-C2-C3-Cl4 -63°; C2-C3-C5-C6 59°; C7-C8-O9-C10 0°,1.7
4,C1-C2-C3-Cl4 66°; C2-C3-C5-C6 -89°; C7-C8-O9-C10 179°,3.8
5,C1-C2-C3-Cl4 65°; C2-C3-C5-C6 -94°; C7-C8-O9-C10 -1°,4.1

## CC[C@H](N)Cl

conformer,shape,relative energy (kJ/mol)
1,C1-C2-C3-N4 -175°; C2-C3-N4-H12 -179°,0.0
2,C1-C2-C3-N4 -64°; C2-C3-N4-H12 179°,0.7
3,C1-C2-C3-N4 56°; C2-C3-N4-H12 178°,1.1
4,C1-C2-C3-N4 -176°; C2-C3-N4-H12 56°,18.2
5,C1-C2-C3-N4 -64°; C2-C3-N4-H12 61°,19.8